## Bond lengths and angles (computed, isolated molecules, atoms numbered as in the SMILES, hydrogens last)

### C#C/C=C/C[N+](=O)[O-]

{"bond": "C1#C2", "length_angstrom": 1.207}
{"bond": "C2-C3", "length_angstrom": 1.424}
{"bond": "C3=C4", "length_angstrom": 1.338}
{"bond": "C4-C5", "length_angstrom": 1.490}
{"bond": "C5-N6", "length_angstrom": 1.503}
{"bond": "N6=O7", "length_angstrom": 1.220}
{"bond": "N6-O8", "length_angstrom": 1.219}

{"angle": "C1-C2-C3", "value_degrees": 178.7}
{"angle": "C2-C3-C4", "value_degrees": 123.2}
{"angle": "C3-C4-C5", "value_degrees": 121.7}
{"angle": "C4-C5-N6", "value_degrees": 110.0}
{"angle": "C5-N6-O7", "value_degrees": 116.6}
{"angle": "C5-N6-O8", "value_degrees": 117.6}
{"angle": "O7-N6-O8", "value_degrees": 125.8}

### C#C/C=C\C[N+](=O)[O-]

{"bond": "C1#C2", "length_angstrom": 1.207}
{"bond": "C2-C3", "length_angstrom": 1.425}
{"bond": "C3=C4", "length_angstrom": 1.340}
{"bond": "C4-C5", "length_angstrom": 1.489}
{"bond": "C5-N6", "length_angstrom": 1.503}
{"bond": "N6=O7", "length_angstrom": 1.221}
{"bond": "N6-O8", "length_angstrom": 1.218}

{"angle": "C1-C2-C3", "value_degrees": 178.8}
{"angle": "C2-C3-C4", "value_degrees": 124.2}
{"angle": "C3-C4-C5", "value_degrees": 123.1}
{"angle": "C4-C5-N6", "value_degrees": 110.7}
{"angle": "C5-N6-O7", "value_degrees": 116.9}
{"angle": "C5-N6-O8", "value_degrees": 117.4}
{"angle": "O7-N6-O8", "value_degrees": 125.6}

### CCC/C(F)=N/O

{"bond": "C1-C2", "length_angstrom": 1.521}
{"bond": "C2-C3", "length_angstrom": 1.530}
{"bond": "C3-C4", "length_angstrom": 1.485}
{"bond": "C4-F5", "length_angstrom": 1.335}
{"bond": "C4=N6", "length_angstrom": 1.267}
{"bond": "N6-O7", "length_angstrom": 1.399}

{"angle": "C1-C2-C3", "value_degrees": 112.6}
{"angle": "C2-C3-C4", "value_degrees": 112.2}
{"angle": "C3-C4-F5", "value_degrees": 114.8}
{"angle": "C3-C4-N6", "value_degrees": 123.3}
{"angle": "F5-C4-N6", "value_degrees": 121.9}
{"angle": "C4-N6-O7", "value_degrees": 111.9}